Enthalpies of isomers of C12H12S, calculated (isolated molecules, 298.15 K, machine-learned potential, ±0.6 kcal/mol)

isomer: enthalpy above the lowest of these (kcal/mol)
- CSc1cccc2ccc(C)cc12: 0.0
- Cc1cscc1Cc1ccccc1: 7.6
- C[C@@H](c1ccccc1)c1cccs1: 11.0